Calculated geometry (gas phase, Å, at the energy minimum)

CC(=O)N/C=C/[C@H](O)P(C)C, C7H14NO2P:

Rotational constants (GHz): 2.118, 0.352, 0.331

25
C7H14NO2P
H -1.8087 0.3421 2.0768
C -1.0568 -0.3480 2.4641
H 1.8991 2.4527 0.0902
P 0.5892 0.4501 2.6351
H 1.8545 -0.4297 0.0066
C -0.2296 -2.3625 -4.0713
C 0.0923 1.9662 3.5416
H -1.1080 -2.9612 -4.2935
C -0.6167 -1.2868 -3.0903
N 0.2779 -1.0794 -2.0683
H -0.1739 1.7028 4.5648
O -1.6346 -0.6350 -3.2005
H -0.9854 -1.2052 1.7967
H -0.7588 2.4588 3.0683
H 0.9326 2.6562 3.5700
H 0.0947 -1.8859 -4.9946
H 0.5689 -3.0050 -3.7068
H -1.3788 -0.7061 3.4412
O 1.7373 2.1485 0.9867
C 0.0888 -0.0970 -1.1018
C 0.9386 0.1432 -0.0991
H 1.1004 -1.6534 -2.0218
H -0.8294 0.4575 -1.2357
C 0.6803 1.1894 0.9288
H -0.2740 1.6875 0.7130

N#Cc1nnc(C#CF)cc1O, C7H2FN3O:

Rotational constants (GHz): 3.124, 0.428, 0.377

14
C7H2FN3O
N 0.6803 -1.4784 -0.5115
H -0.1494 2.9642 -0.8137
N 1.0565 -0.5836 -1.3987
C -0.5192 0.2240 0.7201
C 1.1044 1.6323 -2.2574
F -1.1162 -3.8824 3.0420
H -1.1348 0.4987 1.5625
O -0.5033 2.4361 -0.0869
C 0.6745 0.6895 -1.2653
N 1.3666 2.5066 -2.9709
C -0.1242 1.1598 -0.2137
C -0.7820 -2.9683 2.2225
C -0.0904 -1.0856 0.5243
C -0.4630 -2.1128 1.4466

CC[Si](C)(C)C[C@](C)(CN)c1nnc[nH]1, C10H22N4Si:

Rotational constants (GHz): 0.667, 0.450, 0.365

37
C10H22N4Si
N -2.0203 2.6301 -0.1182
C -2.9625 -1.9428 0.7516
C 1.2505 1.0578 -0.3882
C -1.5693 2.7477 1.1023
C -0.0239 1.7730 -0.0449
H 1.2404 -0.4669 1.1582
H 3.3573 1.3000 -0.1072
N 2.3897 1.7168 1.7566
H -1.7349 -2.0867 -2.2639
N -1.0280 2.0061 -0.8555
H -3.3837 -1.9515 -0.2540
H -2.0744 0.0179 0.6160
H -1.3260 -0.3684 -2.3129
C 1.1693 -0.4153 0.0647
H -2.0999 3.1982 1.9216
C -0.9358 -1.3626 -2.0932
H -3.7558 -1.6362 1.4327
H 1.5996 2.1782 -2.2087
H 0.5133 -3.3376 1.0777
H -1.3683 -0.9913 1.8614
C -1.7550 -1.0035 0.8370
H -0.6513 -3.9295 -0.1047
C 1.4782 1.1413 -1.8963
H 2.4450 2.8051 -0.0137
H 0.3397 2.1951 1.9692
C 0.1735 -3.2314 0.0456
H 2.0536 -0.9369 -0.3200
Si -0.3574 -1.4721 -0.3221
H 2.6641 0.8015 2.0886
H -0.1331 -1.5870 -2.7974
H 2.3804 0.5879 -2.1593
H -2.6914 -2.9684 1.0035
H 3.0656 2.3668 2.1348
H 0.6386 0.7294 -2.4461
C 2.4437 1.7563 0.2877
H 0.9904 -3.5418 -0.6081
N -0.3220 2.2205 1.2050

C=C[C@H](O)c1ccc(F)cc1, C9H9FO:

Rotational constants (GHz): 2.615, 0.610, 0.519

20
C9H9FO
H -2.3354 0.0826 0.6207
C 0.0824 1.1333 2.7160
C 1.1697 -0.5234 -2.9310
H 1.5549 0.0825 -3.7381
C -0.3736 -0.9047 -1.0107
H 1.6119 -1.5010 -2.7867
H -1.8354 -1.5247 -2.1204
H -2.0441 1.2810 2.7942
C -1.3486 0.2610 1.0181
C -1.1935 0.9273 2.2309
H 0.1810 -1.8483 -0.9521
C 0.1935 -0.0897 -2.1355
C 1.0368 0.0385 0.8308
H 1.9060 -0.3038 0.2842
H -0.2511 0.8889 -2.2778
F 0.2387 1.7740 3.8876
O -1.7531 -1.1682 -1.2338
C -0.2377 -0.1879 0.3120
C 1.2089 0.7010 2.0381
H 2.1888 0.8817 2.4534

N#C[C@](O)(CN)Cc1ccccc1, C10H12N2O:

Rotational constants (GHz): 1.447, 0.522, 0.474

25
C10H12N2O
C 0.0294 1.0784 -0.4806
H -2.0964 1.0370 -0.7670
H -1.0555 1.4306 1.3345
O -0.0349 -0.0593 3.0772
C -1.0587 0.9709 -2.6426
C 1.3412 1.0251 -2.5133
C -0.0620 1.1094 1.0210
H 0.6562 1.8135 1.4408
C 1.5662 -0.7081 1.4663
C -1.1298 1.0257 -1.2551
H -1.4116 -3.1193 1.9819
H -0.5792 -1.5293 0.1291
H 0.2045 -3.0366 1.7906
C 1.2667 1.0848 -1.1263
N -0.6152 -2.5037 2.0524
H 2.1759 1.1316 -0.5424
H -0.1992 -0.9495 3.4241
C -0.7714 -1.3384 1.1865
C 0.1707 -0.2437 1.6991
H 2.3073 1.0287 -2.9976
H 0.2380 0.9244 -4.3533
H -1.9672 0.9367 -3.2272
C 0.1793 0.9663 -3.2751
H -1.7877 -0.9593 1.2932
N 2.6333 -1.1159 1.2839